Bond strengths, calculated (gas phase, 298.15 K, ±0.02 eV)

NC(=O)COC(=O)C(O)C(F)(F)F

bond	radicals formed	bond dissociation enthalpy (eV)
C-N	[NH2] + O=[C]COC(=O)C(O)C(F)(F)F	4.384
C-C	N[C]=O + [CH2]OC(=O)C(O)C(F)(F)F	3.766
C-O	[CH2]C(N)=O + [O]C(=O)C(O)C(F)(F)F	3.872
C-O	NC(=O)C[O] + O=[C]C(O)C(F)(F)F	4.355
C-C	NC(=O)CO[C]=O + O[CH]C(F)(F)F	3.814
C-O	NC(=O)COC(=O)[CH]C(F)(F)F + [OH]	4.092
C-C	NC(=O)COC(=O)[CH]O + F[C](F)F	3.502
C-F	NC(=O)COC(=O)C(O)[C](F)F + [F]	5.478
N-H	[NH]C(=O)COC(=O)C(O)C(F)(F)F + [H]	4.944
C-H	NC(=O)[CH]OC(=O)C(O)C(F)(F)F + [H]	4.113
C-H	NC(=O)COC(=O)[C](O)C(F)(F)F + [H]	3.814
O-H	NC(=O)COC(=O)C([O])C(F)(F)F + [H]	4.906

CC(=O)NC1CC(=O)N(C#N)C1

bond	radicals formed	bond dissociation enthalpy (eV)
C-C	[CH3] + N#CN1CC(N[C]=O)CC1=O	3.906
C-N	C[C]=O + N#CN1CC([NH])CC1=O	4.211
C-N	CC([NH])=O + N#CN1C[CH]CC1=O	4.092
C-N	CC(=O)NC1C[N]C(=O)C1 + [C]#N	5.057
C-H	[CH2]C(=O)NC1CC(=O)N(C#N)C1 + [H]	4.313
N-H	CC(=O)[N]C1CC(=O)N(C#N)C1 + [H]	4.698
C-H	CC(=O)N[C]1CC(=O)N(C#N)C1 + [H]	4.059
C-H	CC(=O)NC1[CH]C(=O)N(C#N)C1 + [H]	4.191
C-H	CC(=O)NC1[CH]N(C#N)C(=O)C1 + [H]	4.190

CSCC(=O)C=CCBr

bond	radicals formed	bond dissociation enthalpy (eV)
C-S	[CH3] + O=C(C=CCBr)C[S]	3.271
C-S	C[S] + [CH2]C(=O)C=CCBr	2.926
C-C	[CH2]SC + O=[C]C=CCBr	3.328
C-C	CSC[C]=O + [CH]=CCBr	4.218
C-C	[CH]=CC(=O)CSC + [CH2]Br	4.372
C-Br	[CH2]C=CC(=O)CSC + [Br]	2.270
C-H	[CH2]SCC(=O)C=CCBr + [H]	4.107
C-H	CS[CH]C(=O)C=CCBr + [H]	3.675
C-H	CSCC(=O)[C]=CCBr + [H]	4.760
C-H	CSCC(=O)C=[C]CBr + [H]	4.711
C-H	CSCC(=O)C=C[CH]Br + [H]	3.585

CSc1ncc(C(C)C)cn1

bond	radicals formed	bond dissociation enthalpy (eV)
C-S	[CH3] + CC(C)c1cnc([S])nc1	3.340
C-S	C[S] + CC(C)c1cn[c]nc1	3.751
C-C	CSc1nc[c]cn1 + C[CH]C	4.485
C-C	C[CH]c1cnc(SC)nc1 + [CH3]	3.318
C-H	[CH2]Sc1ncc(C(C)C)cn1 + [H]	4.111
C-H	CSc1n[c]c(C(C)C)cn1 + [H]	4.565
C-H	CSc1ncc([C](C)C)cn1 + [H]	3.756
C-H	[CH2]C(C)c1cnc(SC)nc1 + [H]	4.410

CS(=O)PCF

bond	radicals formed	bond dissociation enthalpy (eV)
C-S	[CH3] + O=[S]PCF	2.394
P-S	C[S]=O + FC[PH]	1.792
C-P	CS(=O)[PH] + [CH2]F	3.132
C-F	[CH2]PS(C)=O + [F]	4.543
C-H	[CH2]S(=O)PCF + [H]	4.338
P-H	CS(=O)[P]CF + [H]	3.591
C-H	CS(=O)P[CH]F + [H]	4.115

C=Cc1ccc2cc(N(C)C)ccc2c1

bond	radicals formed	bond dissociation enthalpy (eV)
C-C	[CH]=C + CN(C)c1ccc2c[c]ccc2c1	5.068
C-N	C=Cc1ccc2c[c]ccc2c1 + C[N]C	4.116
C-N	C=Cc1ccc2cc([N]C)ccc2c1 + [CH3]	2.954
C-H	[CH]=Cc1ccc2cc(N(C)C)ccc2c1 + [H]	4.809
C-H	C=[C]c1ccc2cc(N(C)C)ccc2c1 + [H]	4.444
C-H	C=Cc1[c]cc2cc(N(C)C)ccc2c1 + [H]	4.849
C-H	C=Cc1c[c]c2cc(N(C)C)ccc2c1 + [H]	4.892
C-H	C=Cc1ccc2[c]c(N(C)C)ccc2c1 + [H]	4.867
C-H	[CH2]N(C)c1ccc2cc(C=C)ccc2c1 + [H]	3.939
C-H	C=Cc1ccc2cc(N(C)C)[c]cc2c1 + [H]	4.805
C-H	C=Cc1ccc2cc(N(C)C)c[c]c2c1 + [H]	4.892
C-H	C=Cc1[c]c2ccc(N(C)C)cc2cc1 + [H]	4.910

SCC(CCCl)C1CC1

bond	radicals formed	bond dissociation enthalpy (eV)
C-S	[SH] + [CH2]C(CCCl)C1CC1	3.264
C-C	[CH2]S + ClCC[CH]C1CC1	3.530
C-C	SC[CH]C1CC1 + [CH2]CCl	3.711
C-C	[CH2]C(CS)C1CC1 + [CH2]Cl	3.895
C-Cl	[CH2]CC(CS)C1CC1 + [Cl]	3.707
C-C	SC[CH]CCCl + [CH]1CC1	4.222
S-H	[S]CC(CCCl)C1CC1 + [H]	3.762
C-H	S[CH]C(CCCl)C1CC1 + [H]	4.091
C-H	SC[C](CCCl)C1CC1 + [H]	4.119
C-H	SCC([CH]CCl)C1CC1 + [H]	4.276
C-H	SCC(C[CH]Cl)C1CC1 + [H]	4.221
C-H	SCC(CCCl)[C]1CC1 + [H]	4.602
C-H	SCC(CCCl)C1[CH]C1 + [H]	4.716